Calculated forces (kcal/mol/Å, ±0.2) and positions (Å), distorted molecules. Atoms in the order of the SMILES, hydrogens last

Cc1ccc([C@H](Cl)CC2CC2)cc1

Energy above the relaxed shape: 10.5 kcal/mol

atom Fx Fy Fz x y z
C1 11.7 -6.1 -28.5 1.110 0.014 4.193
C2 -119.6 78.9 142.8 0.976 0.270 2.657
C3 76.9 -52.3 -76.6 1.740 -0.233 1.762
C4 -5.6 6.7 -20.3 1.550 0.060 0.413
C5 13.0 -9.4 -3.4 0.524 0.905 0.009
C6 -0.1 -0.4 -0.2 0.290 1.154 -1.452
Cl7 0.0 0.0 0.2 0.348 2.923 -1.807
C8 -0.2 0.6 0.0 -1.039 0.600 -1.951
C9 -0.1 -0.7 -0.6 -1.110 -0.893 -1.774
C10 -0.2 -0.4 0.6 -1.951 -1.705 -2.715
C11 0.1 -0.1 0.2 -0.450 -1.777 -2.796
C12 -7.6 4.4 16.2 -0.309 1.461 0.981
C13 27.0 -18.6 -24.5 -0.117 1.167 2.322
H14 0.7 -1.1 4.8 1.885 -0.737 4.337
H15 -1.5 0.3 -5.5 0.191 -0.355 4.646
H16 0.0 1.7 -4.3 1.406 0.910 4.738
H17 1.5 -0.9 -2.4 2.545 -0.894 2.057
H18 -0.5 0.4 -0.5 2.206 -0.377 -0.329
H19 0.2 -0.1 0.0 1.105 0.723 -2.028
H20 0.1 -0.1 -0.1 -1.854 1.092 -1.417
H21 0.0 0.0 0.4 -1.147 0.850 -3.009
H22 0.0 0.0 0.1 -1.070 -1.239 -0.750
H23 -0.1 0.2 -0.3 -2.470 -1.176 -3.501
H24 0.2 0.4 -0.3 -2.477 -2.559 -2.317
H25 0.1 0.2 -0.1 0.025 -1.293 -3.637
H26 0.0 0.1 0.0 0.033 -2.680 -2.458
H27 -0.5 0.4 -0.9 -1.100 2.137 0.685
H28 4.6 -3.9 2.9 -0.770 1.609 3.063

C/C(O)=C/c1ccc(F)cc1

Energy above the relaxed shape: 25.9 kcal/mol

atom Fx Fy Fz x y z
C1 85.6 -37.1 -69.2 0.227 2.868 2.003
C2 -27.8 1.2 85.5 -0.004 1.519 1.350
O3 19.3 96.0 3.9 -0.526 0.577 2.291
C4 14.4 1.5 -17.6 0.229 1.241 0.099
C5 18.2 -72.8 -66.7 0.067 -0.050 -0.474
C6 40.1 36.5 5.6 1.086 -0.599 -1.351
C7 -26.8 -6.2 28.6 0.983 -1.827 -2.013
C8 37.1 -50.3 -76.8 -0.181 -2.568 -1.717
F9 14.8 55.3 33.0 -0.393 -3.831 -2.390
C10 -61.8 -32.9 35.4 -1.178 -2.084 -0.987
C11 22.3 57.4 26.1 -1.064 -0.878 -0.369
H12 -84.2 35.2 37.3 -0.586 3.181 2.477
H13 -13.9 -14.2 23.3 0.605 3.580 1.213
H14 10.3 -2.4 2.7 0.978 2.771 2.773
H15 -1.5 -60.6 -31.5 -0.578 -0.248 1.904
H16 2.3 9.8 -9.6 0.748 1.981 -0.465
H17 -46.3 -27.7 1.4 2.076 0.015 -1.462
H18 5.8 6.8 -2.8 1.736 -2.294 -2.621
H19 13.4 10.3 -11.2 -2.058 -2.712 -0.754
H20 -21.4 -5.7 3.0 -1.812 -0.461 0.267

CC#C[C@H](Nc1ccc(F)cc1)C(=O)O

Energy above the relaxed shape: 10.9 kcal/mol

atom Fx Fy Fz x y z
C1 -0.1 -0.7 -0.5 -4.037 -1.731 2.192
C2 0.1 0.2 -0.2 -2.816 -1.468 1.439
C3 -0.3 -1.0 0.1 -1.804 -1.272 0.815
C4 -3.5 1.1 0.7 -0.594 -1.015 0.037
N5 32.2 -12.7 -18.7 -0.390 0.425 -0.093
C6 -144.2 117.8 90.3 1.013 0.824 -0.316
C7 25.9 -27.9 -18.7 1.257 2.185 0.133
C8 -16.3 5.8 7.1 2.532 2.692 -0.064
C9 4.8 -16.9 -7.6 3.482 1.888 -0.672
F10 -0.8 0.7 0.4 4.719 2.375 -0.862
C11 19.8 11.6 -2.2 3.191 0.603 -1.081
C12 73.9 -75.5 -52.1 1.908 0.100 -0.879
C13 -0.5 0.4 0.9 -0.755 -1.671 -1.351
O14 0.3 -0.6 -0.6 -0.543 -2.833 -1.541
O15 0.0 -0.6 -0.6 -1.160 -0.830 -2.304
H16 -0.2 0.4 0.2 -4.549 -0.801 2.429
H17 0.0 -0.1 0.2 -3.809 -2.245 3.123
H18 0.4 0.3 0.3 -4.714 -2.355 1.611
H19 -0.5 -0.5 0.0 0.260 -1.507 0.511
H20 8.7 2.6 1.6 -0.877 0.929 0.633
H21 -2.2 -6.0 -1.7 0.503 2.801 0.605
H22 0.8 1.0 0.1 2.794 3.691 0.247
H23 -0.3 1.0 0.5 3.955 0.004 -1.554
H24 1.9 -1.0 -0.8 1.689 -0.905 -1.213
H25 0.3 0.4 1.1 -1.182 0.053 -1.896

C=C[C@H]1N[C@@H]1C(C)=O

Energy above the relaxed shape: 169.4 kcal/mol

atom Fx Fy Fz x y z
C1 -385.0 413.1 142.0 1.933 -2.359 1.152
C2 128.8 -65.7 -86.9 1.604 -1.154 0.558
C3 68.1 -135.2 66.3 0.685 0.072 0.653
N4 -64.1 29.0 -24.2 1.339 1.309 0.562
C5 113.2 -17.0 -158.1 0.109 0.723 -0.409
C6 14.8 38.3 176.4 -1.179 1.225 -0.449
C7 -172.2 5.0 -111.8 -2.138 0.838 -1.323
O8 -30.3 30.5 1.0 -1.415 1.814 0.611
H9 223.3 -351.3 -81.9 2.322 -3.089 1.034
H10 69.9 -0.2 -27.7 0.910 -2.558 1.923
H11 -50.1 43.2 23.3 2.486 -1.231 -0.281
H12 -40.4 6.8 61.7 0.019 -0.213 1.373
H13 19.2 10.8 1.1 0.661 1.883 1.096
H14 2.5 17.9 22.6 0.477 0.336 -1.403
H15 -13.6 -29.0 2.2 -1.861 1.443 -2.237
H16 100.0 -35.1 -7.2 -3.449 1.345 -1.077
H17 15.8 39.0 1.4 -2.304 -0.278 -1.510